Calculated conformers (gas phase, atoms numbered as in the SMILES, hydrogens last, ±0.004 eV)

CC(C)OC(=O)N1C[C@](C=O)(CN)[C@H](O)S[C@]1(F)Cl

conformer: shape | ΔE (eV)
1: C1-C2-O4-C5 158°; C2-O4-C5-O6 -2°; O4-C5-N7-C8 164°; C8-C9-C10-O11 -116°; C8-C9-C12-N13 179°; hydrogen bond N13-H···O11 2.27 Å; hydrogen bond O15-H···N13 1.77 Å | 0.000
2: C1-C2-O4-C5 81°; C2-O4-C5-O6 -1°; O4-C5-N7-C8 163°; C8-C9-C10-O11 -117°; C8-C9-C12-N13 179°; hydrogen bond N13-H···O11 2.27 Å; hydrogen bond O15-H···N13 1.77 Å | 0.000
3: C1-C2-O4-C5 -157°; C2-O4-C5-O6 1°; O4-C5-N7-C8 -22°; C8-C9-C10-O11 -113°; C8-C9-C12-N13 178°; hydrogen bond N13-H···O11 2.28 Å; hydrogen bond O15-H···N13 1.78 Å | 0.073
4: C1-C2-O4-C5 82°; C2-O4-C5-O6 2°; O4-C5-N7-C8 171°; C8-C9-C10-O11 108°; C8-C9-C12-N13 159°; hydrogen bond N13-H···O15 2.22 Å | 0.149
5: C1-C2-O4-C5 157°; C2-O4-C5-O6 -1°; O4-C5-N7-C8 155°; C8-C9-C10-O11 -173°; C8-C9-C12-N13 -158°; hydrogen bond O15-H···N13 2.24 Å | 0.206

CC(C)OC(=O)N1C[C@](C=O)(CN)[C@H](O)S[C@@]1(F)Cl

1: C1-C2-O4-C5 81°; C2-O4-C5-O6 2°; O4-C5-N7-C8 -164°; C8-C9-C10-O11 -9°; C8-C9-C12-N13 -49°; hydrogen bond N13-H···O6 2.26 Å; hydrogen bond N13-H···O15 2.20 Å | 0.000
2: C1-C2-O4-C5 80°; C2-O4-C5-O6 2°; O4-C5-N7-C8 19°; C8-C9-C10-O11 -16°; C8-C9-C12-N13 -178°; hydrogen bond N13-H···O15 2.29 Å | 0.018
3: C1-C2-O4-C5 156°; C2-O4-C5-O6 1°; O4-C5-N7-C8 -168°; C8-C9-C10-O11 137°; C8-C9-C12-N13 54° | 0.040
4: C1-C2-O4-C5 79°; C2-O4-C5-O6 5°; O4-C5-N7-C8 -149°; C8-C9-C10-O11 47°; C8-C9-C12-N13 58° | 0.048
5: C1-C2-O4-C5 157°; C2-O4-C5-O6 -2°; O4-C5-N7-C8 20°; C8-C9-C10-O11 -136°; C8-C9-C12-N13 61° | 0.050

CC(C)OC(=O)N1C[C@](C=O)(CN)[C@@H](O)S[C@@]1(F)Cl

1: C1-C2-O4-C5 -158°; C2-O4-C5-O6 4°; O4-C5-N7-C8 -164°; C8-C9-C10-O11 -116°; C8-C9-C12-N13 -176°; hydrogen bond O15-H···N13 2.03 Å | 0.000
2: C1-C2-O4-C5 -158°; C2-O4-C5-O6 2°; O4-C5-N7-C8 20°; C8-C9-C10-O11 -114°; C8-C9-C12-N13 -176°; hydrogen bond O15-H···N13 2.04 Å | 0.079
3: C1-C2-O4-C5 -81°; C2-O4-C5-O6 1°; O4-C5-N7-C8 -164°; C8-C9-C10-O11 -112°; C8-C9-C12-N13 -61°; hydrogen bond N13-H···O6 2.21 Å | 0.122
4: C1-C2-O4-C5 -159°; C2-O4-C5-O6 3°; O4-C5-N7-C8 -166°; C8-C9-C10-O11 -13°; C8-C9-C12-N13 56° | 0.166
5: C1-C2-O4-C5 -157°; C2-O4-C5-O6 1°; O4-C5-N7-C8 -156°; C8-C9-C10-O11 -125°; C8-C9-C12-N13 -175° | 0.178

CC(C)OC(=O)c1coc(NC[C@]2(Br)c3ncnnc3[C@H]2N)n1

1: C1-C2-O4-C5 -158°; C2-O4-C5-O6 2°; O4-C5-C7-C8 15°; O9-C10-N11-C12 171°; C10-N11-C12-C13 -54° | 0.000
2: C1-C2-O4-C5 157°; C2-O4-C5-O6 0°; O4-C5-C7-C8 180°; O9-C10-N11-C12 -165°; C10-N11-C12-C13 -157° | 0.110
3: C1-C2-O4-C5 158°; C2-O4-C5-O6 -2°; O4-C5-C7-C8 -3°; O9-C10-N11-C12 -55°; C10-N11-C12-C13 -70° | 0.111
4: C1-C2-O4-C5 -157°; C2-O4-C5-O6 1°; O4-C5-C7-C8 180°; O9-C10-N11-C12 -169°; C10-N11-C12-C13 -175° | 0.158
5: C1-C2-O4-C5 -81°; C2-O4-C5-O6 0°; O4-C5-C7-C8 180°; O9-C10-N11-C12 -170°; C10-N11-C12-C13 -175° | 0.158

CC(C)OC(=O)c1nc(OC(F)(F)F)ns1

1: C1-C2-O4-C5 158°; C2-O4-C5-O6 -1°; O4-C5-C7-N8 1°; N8-C9-O10-C11 -180°; C9-O10-C11-F12 -61° | 0.000
2: C1-C2-O4-C5 157°; C2-O4-C5-O6 -1°; O4-C5-C7-N8 -1°; N8-C9-O10-C11 -1°; C9-O10-C11-F12 -61° | 0.022
3: C1-C2-O4-C5 -81°; C2-O4-C5-O6 -1°; O4-C5-C7-N8 179°; N8-C9-O10-C11 180°; C9-O10-C11-F12 62° | 0.030

CC(C)OC(=O)c1nnnn1CO

1: C1-C2-O4-C5 81°; C2-O4-C5-O6 2°; O4-C5-C7-N8 10°; N10-N11-C12-O13 112°; N11-C12-O13-H23 75°; hydrogen bond O13-H···O6 2.03 Å | 0.000
2: C1-C2-O4-C5 -65°; C2-O4-C5-O6 1°; O4-C5-C7-N8 10°; N10-N11-C12-O13 113°; N11-C12-O13-H23 74°; hydrogen bond O13-H···O6 2.02 Å | 0.105
3: C1-C2-O4-C5 -80°; C2-O4-C5-O6 -2°; O4-C5-C7-N8 170°; N10-N11-C12-O13 -107°; N11-C12-O13-H23 -74° | 0.169
4: C1-C2-O4-C5 159°; C2-O4-C5-O6 -4°; O4-C5-C7-N8 167°; N10-N11-C12-O13 102°; N11-C12-O13-H23 -72° | 0.207